Deprotonation enthalpies of COc1ccc(C(N)=O)cc1SC (computed, gas phase, 298.15 K, ±2 kJ/mol)

ion formed,atom,deprotonation enthalpy (kJ/mol)
COc1ccc(C([NH-])=O)cc1SC,N,1480